Distorted molecules: computed forces (eV/Å, ±0.009) and positions (Å); atoms in the order of the SMILES, hydrogens last

## C=C(CO)CO/C=C/CC(C)=O

Energy above the relaxed shape: 9.535 eV

atom Fx Fy Fz x y z
C1 -7.825 -0.427 0.994 -0.799 -2.468 -0.731
C2 1.618 -2.818 -2.751 0.168 -2.089 0.042
C3 2.737 6.175 8.702 1.454 -2.324 -0.758
O4 -2.539 -1.033 -0.179 2.184 -0.946 -0.859
C5 9.945 -4.585 1.304 0.016 -2.065 1.491
O6 -3.260 3.226 0.861 -0.954 -1.427 2.009
C7 -3.779 0.326 2.084 -1.002 -0.097 1.609
C8 7.604 -4.903 -0.562 -0.229 0.831 1.152
C9 -8.796 -1.715 7.532 -0.205 2.160 0.637
C10 7.486 2.329 -15.567 -0.094 2.218 -0.631
C11 -7.067 -1.142 5.567 -0.206 3.647 -1.437
O12 -3.361 1.094 2.852 0.632 1.438 -1.399
H13 0.956 -0.283 -0.898 -0.963 -2.434 -1.778
H14 3.209 0.690 -1.042 -1.965 -2.663 -0.240
H15 -0.151 0.726 0.516 2.145 -3.006 -0.223
H16 -1.343 -2.676 -7.133 1.463 -2.747 -1.598
H17 1.842 -1.339 0.101 1.416 -0.281 -1.005
H18 -2.006 -0.868 0.157 1.098 -1.572 1.763
H19 -1.265 3.469 -1.840 0.252 -3.269 2.067
H20 -1.656 0.425 0.187 -1.952 0.209 1.930
H21 -2.470 2.063 0.385 0.876 0.227 0.941
H22 2.745 -0.345 0.768 -1.483 2.484 0.595
H23 1.560 2.488 1.733 0.206 2.884 1.203
H24 1.636 0.150 -2.664 0.034 3.551 -2.412
H25 0.406 -1.283 -1.593 -0.128 4.558 -0.739
H26 3.776 0.258 0.486 -1.652 3.637 -1.609

## CS[C@H]1CCC=C[C@H]1Br

Energy above the relaxed shape: 0.227 eV

atom Fx Fy Fz x y z
C1 -0.162 0.995 0.398 0.402 1.850 2.438
S2 0.965 0.079 0.372 1.482 0.785 1.517
C3 0.359 -0.914 -0.128 0.464 0.339 0.138
C4 -2.411 0.942 -0.516 1.279 -0.672 -0.721
C5 0.382 1.857 1.198 0.492 -0.867 -2.049
C6 -0.911 -0.312 0.308 -0.970 -1.021 -1.825
C7 0.866 -0.189 -1.834 -1.609 -0.776 -0.649
C8 0.037 -0.256 -0.236 -0.895 -0.232 0.523
Br9 0.137 0.260 -0.078 -0.842 -1.678 1.883
H10 -0.326 -0.176 0.124 -0.388 1.285 2.907
H11 0.170 -0.290 0.167 -0.031 2.643 1.807
H12 -0.108 -0.353 -0.539 0.969 2.346 3.249
H13 -0.088 -0.059 -0.106 0.267 1.243 -0.446
H14 1.171 0.429 -0.316 2.247 -0.290 -0.884
H15 0.041 -0.793 0.507 1.351 -1.594 -0.196
H16 -0.057 -0.296 0.213 0.661 0.016 -2.697
H17 0.489 -1.404 -0.891 0.889 -1.682 -2.567
H18 0.152 0.276 0.725 -1.535 -1.388 -2.703
H19 -0.396 -0.041 0.260 -2.665 -0.944 -0.607
H20 -0.308 0.242 0.370 -1.481 0.536 0.990